Calculated conformers of CC[C@H]1CSc2snnc21 (gas phase, atoms numbered as in the SMILES, hydrogens last, ±0.4 kJ/mol)

conformer: shape; relative energy (kJ/mol)
1: C1-C2-C3-C4 178°; 0.0
2: C1-C2-C3-C4 64°; 0.5
3: C1-C2-C3-C4 170°; 1.3
4: C1-C2-C3-C4 -60°; 1.9